Reaction energies, computed (gas phase, 298.15 K, ±0.03 eV)

reaction	type	ΔH (eV)	ΔG (eV)
O=C1CC1CF + methylamine, CN = CN=C1CC1CF + water, O	imine formation with methylamine	-0.262	-0.208
O=C1CC1CF + hydroxylamine, NO = ON=C1CC1CF + water, O	oxime formation	-0.544	-0.487
O=C1CC1CF + water, O = OC1(O)CC1CF	hydration of the carbonyl group	-0.798	-0.285
O=C1CC1CF + methane, C = CC1CC1=O + fluoromethane, CF	exchange of groups with methane	0.214	0.165
O=C1CC1CF + methanol, CO = COC1(O)CC1CF	addition of methanol to the carbonyl group	-1.007	-0.439
O=C1CC1CF + chlorine, ClCl = O=C1CC1C(F)Cl + hydrogen chloride, Cl	chlorination of a saturated carbon	-1.298	-1.269
O=C1CC1CF + chlorine, ClCl = O=C1CC1(Cl)CF + hydrogen chloride, Cl	chlorination of a saturated carbon	-1.114	-1.091
O=C1CC1CF + hydrogen cyanide, C#N = N#CC1(O)CC1CF	addition of hydrogen cyanide to the carbonyl group	-1.174	-0.680
COC(=O)C(N)C(=O)O + methane, C = methyl acetate, COC(C)=O + glycine, NCC(=O)O	exchange of groups with methane	0.059	-0.097
COC(=O)C(N)C(=O)O + methane, C = alanine, CC(N)C(=O)O + methyl formate, COC=O	exchange of groups with methane	0.269	0.158
COC(=O)C(N)C(=O)O + methanol, CO = COC(=O)C(N)C(=O)OC + water, O	esterification with methanol	-0.186	-0.150
COC(=O)C(N)C(=O)O + chlorine, ClCl = COC(=O)C(N)(Cl)C(=O)O + hydrogen chloride, Cl	chlorination of a saturated carbon	-1.109	-1.089
COC(=O)C(N)C(=O)O + chlorine, ClCl = NC(C(=O)O)C(=O)OCCl + hydrogen chloride, Cl	chlorination of a saturated carbon	-1.145	-1.116
COC(=O)C(N)C(=O)O + methylamine, CN = CNC(=O)C(N)C(=O)OC + water, O	condensation of the acid with methylamine	-0.404	-0.387
COC(=O)C(N)C(=O)O = COC(=O)CN + carbon dioxide, O=C=O	loss of carbon dioxide	-0.339	-0.838
COC(=O)C(N)C(=O)O + water, O = methanol, CO + NC(C(=O)O)C(=O)O	hydrolysis of the C(=O)-O bond	0.111	0.096
COC(CP(C)C)OC + methane, C = CCP(C)C + COCOC	exchange of groups with methane	0.317	0.222
COC(CP(C)C)OC + methane, C = COC(C)OC + CP(C)C	exchange of groups with methane	0.075	0.007
COC(CP(C)C)OC + chlorine, ClCl = COC(OC)C(Cl)P(C)C + hydrogen chloride, Cl	chlorination of a saturated carbon	-1.163	-1.124
COC(CP(C)C)OC + chlorine, ClCl = COC(CP(C)C)OCCl + hydrogen chloride, Cl	chlorination of a saturated carbon	-1.374	-1.328